**Computed conformers (gas phase, atoms numbered as in the SMILES, hydrogens last, ±0.004 eV)**

NCc1ncccc1C(F)(F)F

conformer: shape | energy above the lowest (eV)
1: H13-N1-C2-C3 55°; N1-C2-C3-N4 -79°; C7-C8-C9-F10 5° | 0.000
2: H13-N1-C2-C3 57°; N1-C2-C3-N4 0°; C7-C8-C9-F10 -122° | 0.023
3: H13-N1-C2-C3 49°; N1-C2-C3-N4 -35°; C7-C8-C9-F10 -126° | 0.034
4: H13-N1-C2-C3 72°; N1-C2-C3-N4 -115°; C7-C8-C9-F10 -148° | 0.113

CC(O)(O)[N+](=O)[O-]

1: C1-C2-O3-H11 167°; C1-C2-O4-H12 153°; C1-C2-N5-O6 25°; hydrogen bond O4-H···O7 2.02 Å | 0.000
2: C1-C2-O3-H11 -53°; C1-C2-O4-H12 161°; C1-C2-N5-O6 -136° | 0.020
3: C1-C2-O3-H11 -67°; C1-C2-O4-H12 -165°; C1-C2-N5-O6 152° | 0.061

CC(=O)OCCCF

1: C1-C2-O4-C5 -180°; C2-O4-C5-C6 -82°; O4-C5-C6-C7 -62°; C5-C6-C7-F8 -62° | 0.000
2: C1-C2-O4-C5 180°; C2-O4-C5-C6 -179°; O4-C5-C6-C7 -65°; C5-C6-C7-F8 -63° | 0.008
3: C1-C2-O4-C5 180°; C2-O4-C5-C6 -81°; O4-C5-C6-C7 180°; C5-C6-C7-F8 62° | 0.017
4: C1-C2-O4-C5 -179°; C2-O4-C5-C6 -179°; O4-C5-C6-C7 179°; C5-C6-C7-F8 63° | 0.040
5: C1-C2-O4-C5 179°; C2-O4-C5-C6 96°; O4-C5-C6-C7 -69°; C5-C6-C7-F8 -178° | 0.041

C#C[C@H]1C[C@H]2C[C@@H]([C@H](CC(=O)O)c3nnsn3)S[C@@H]2C1

1: C6-C7-C8-C9 -166°; C7-C8-C9-C10 171°; C8-C9-C10-O11 -12°; C9-C10-O12-H32 179°; C7-C8-C13-N14 -71° | 0.000
2: C6-C7-C8-C9 62°; C7-C8-C9-C10 173°; C8-C9-C10-O11 -4°; C9-C10-O12-H32 -180°; C7-C8-C13-N14 99° | 0.002
3: C6-C7-C8-C9 -160°; C7-C8-C9-C10 71°; C8-C9-C10-O11 10°; C9-C10-O12-H32 -178°; C7-C8-C13-N14 -63° | 0.002
4: C6-C7-C8-C9 63°; C7-C8-C9-C10 175°; C8-C9-C10-O11 156°; C9-C10-O12-H32 -178°; C7-C8-C13-N14 -64° | 0.055

C#C[C@H]1C[C@H]2C[C@@H]([C@@H](CC(=O)O)c3nnsn3)S[C@@H]2C1

1: C6-C7-C8-C9 -177°; C7-C8-C9-C10 -178°; C8-C9-C10-O11 2°; C9-C10-O12-H32 -179°; C7-C8-C13-N14 93° | 0.000
2: C6-C7-C8-C9 -178°; C7-C8-C9-C10 -179°; C8-C9-C10-O11 -99°; C9-C10-O12-H32 -177°; C7-C8-C13-N14 -52° | 0.063
3: C6-C7-C8-C9 67°; C7-C8-C9-C10 -171°; C8-C9-C10-O11 10°; C9-C10-O12-H32 -180°; C7-C8-C13-N14 -114° | 0.068
4: C6-C7-C8-C9 -49°; C7-C8-C9-C10 -63°; C8-C9-C10-O11 -16°; C9-C10-O12-H32 177°; C7-C8-C13-N14 -62° | 0.071

NC/C=C/[C@H]1C[C@@H]1CF

1: H10-N1-C2-C3 175°; N1-C2-C3-C4 122°; C3-C4-C5-C6 21°; C6-C7-C8-F9 -150° | 0.000
2: H10-N1-C2-C3 66°; N1-C2-C3-C4 -124°; C3-C4-C5-C6 20°; C6-C7-C8-F9 -149° | 0.001
3: H10-N1-C2-C3 67°; N1-C2-C3-C4 -122°; C3-C4-C5-C6 -96°; C6-C7-C8-F9 -151° | 0.019
4: H10-N1-C2-C3 53°; N1-C2-C3-C4 -118°; C3-C4-C5-C6 -99°; C6-C7-C8-F9 -151° | 0.022